Reaction energies, calculated (gas phase, 298.15 K, from a machine-learned potential, ±0.8 kcal/mol):

reaction: type, heat of reaction (kcal/mol), ΔG (kcal/mol)
O=[N+]([O-])c1c(Cc2ccccc2)cccc1NCO + O (water) -> OCNc1cccc(Cc2ccccc2)c1 + O[N+](=O)[O-] (nitric acid): reverse of the nitration of the aromatic ring with nitric acid, 29.4, 27.1
Cc1cccc(NCO)c1 + Cc1ccccc1 (toluene) -> OCNc1cccc(Cc2ccccc2)c1 + C (methane): reverse of the exchange of groups with methane, -2.7, 1.3
O=[N+]([O-])c1cccc(Cc2cccc(NCO)c2)c1 + O (water) -> OCNc1cccc(Cc2ccccc2)c1 + O[N+](=O)[O-] (nitric acid): reverse of the nitration of the aromatic ring with nitric acid, 30.8, 29.0
OCNc1cc(Cl)cc(Cc2ccccc2)c1 + Cl (hydrogen chloride) -> OCNc1cccc(Cc2ccccc2)c1 + ClCl (chlorine): reverse of the chlorination of the aromatic ring, 30.4, 29.6
OCNc1cccc(Cc2cccc(Cl)c2)c1 + Cl (hydrogen chloride) -> OCNc1cccc(Cc2ccccc2)c1 + ClCl (chlorine): reverse of the chlorination of the aromatic ring, 30.1, 29.2
O=CNc1cccc(Cc2ccccc2)c1 + [H][H] (hydrogen) -> OCNc1cccc(Cc2ccccc2)c1: reverse of the loss of hydrogen from the alcohol, -4.0, 4.6
OC(Cl)Nc1cccc(Cc2ccccc2)c1 + Cl (hydrogen chloride) -> OCNc1cccc(Cc2ccccc2)c1 + ClCl (chlorine): reverse of the chlorination of a saturated carbon, 33.0, 32.3
OCNc1cccc(C(Cl)c2ccccc2)c1 + Cl (hydrogen chloride) -> OCNc1cccc(Cc2ccccc2)c1 + ClCl (chlorine): reverse of the chlorination of a saturated carbon, 28.5, 27.6
O=CNc1cccc(Cl)c1 + [H][H] (hydrogen) -> OCNc1cccc(Cl)c1: reverse of the loss of hydrogen from the alcohol, -4.7, 3.6
OC(Cl)Nc1cccc(Cl)c1 + Cl (hydrogen chloride) -> OCNc1cccc(Cl)c1 + ClCl (chlorine): reverse of the chlorination of a saturated carbon, 32.6, 31.8
OCNc1ccc(Cl)c(Cl)c1 + Cl (hydrogen chloride) -> OCNc1cccc(Cl)c1 + ClCl (chlorine): reverse of the chlorination of the aromatic ring, 26.8, 26.2
O=[N+]([O-])c1c(Cl)cccc1NCO + O (water) -> OCNc1cccc(Cl)c1 + O[N+](=O)[O-] (nitric acid): reverse of the nitration of the aromatic ring with nitric acid, 24.4, 22.6
O=[N+]([O-])c1ccc(Cl)cc1NCO + O (water) -> OCNc1cccc(Cl)c1 + O[N+](=O)[O-] (nitric acid): reverse of the nitration of the aromatic ring with nitric acid, 31.7, 30.0
OCNc1cc(Cl)ccc1Cl + Cl (hydrogen chloride) -> OCNc1cccc(Cl)c1 + ClCl (chlorine): reverse of the chlorination of the aromatic ring, 30.1, 29.5
O=[N+]([O-])c1ccc(S)cc1NCO + O (water) -> OCNc1cccc(S)c1 + O[N+](=O)[O-] (nitric acid): reverse of the nitration of the aromatic ring with nitric acid, 32.8, 30.9
OCNc1cc(S)cc(Cl)c1 + Cl (hydrogen chloride) -> OCNc1cccc(S)c1 + ClCl (chlorine): reverse of the chlorination of the aromatic ring, 29.4, 28.9
OC(Cl)Nc1cccc(S)c1 + Cl (hydrogen chloride) -> OCNc1cccc(S)c1 + ClCl (chlorine): reverse of the chlorination of a saturated carbon, 32.8, 32.2
OCNc1cccc(S)c1Cl + Cl (hydrogen chloride) -> OCNc1cccc(S)c1 + ClCl (chlorine): reverse of the chlorination of the aromatic ring, 30.0, 29.5
O=CNc1cccc(S)c1 + [H][H] (hydrogen) -> OCNc1cccc(S)c1: reverse of the loss of hydrogen from the alcohol, -4.2, 4.2
O=[N+]([O-])c1c(S)cccc1NCO + O (water) -> OCNc1cccc(S)c1 + O[N+](=O)[O-] (nitric acid): reverse of the nitration of the aromatic ring with nitric acid, 27.5, 25.4
NCNc1cccc(CO)c1 + Br (hydrogen bromide) -> OCc1cccc(NCBr)c1 + N (ammonia): reverse of the exchange of bromine for amino, -5.5, -6.0
CO (methanol) + Cc1cccc(NCBr)c1 -> OCc1cccc(NCBr)c1 + C (methane): reverse of the exchange of groups with methane, -4.7, -2.2
O=[N+]([O-])c1c(CO)cccc1NCBr + O (water) -> OCc1cccc(NCBr)c1 + O[N+](=O)[O-] (nitric acid): reverse of the nitration of the aromatic ring with nitric acid, 28.1, 25.3
OCc1cccc(NC(Cl)Br)c1 + Cl (hydrogen chloride) -> OCc1cccc(NCBr)c1 + ClCl (chlorine): reverse of the chlorination of a saturated carbon, 25.2, 24.4
OCc1ccc(Cl)c(NCBr)c1 + Cl (hydrogen chloride) -> OCc1cccc(NCBr)c1 + ClCl (chlorine): reverse of the chlorination of the aromatic ring, 30.4, 29.5
O=Cc1cccc(NCBr)c1 + [H][H] (hydrogen) -> OCc1cccc(NCBr)c1: reverse of the loss of hydrogen from the alcohol, -13.9, -5.6
OC(Cl)c1cccc(NCBr)c1 + Cl (hydrogen chloride) -> OCc1cccc(NCBr)c1 + ClCl (chlorine): reverse of the chlorination of a saturated carbon, 32.9, 31.8
OCc1cccc(NCBr)c1Cl + Cl (hydrogen chloride) -> OCc1cccc(NCBr)c1 + ClCl (chlorine): reverse of the chlorination of the aromatic ring, 30.0, 28.8
CO (methanol) + Cc1cccc(NCCc2ccccc2)c1 -> OCc1cccc(NCCc2ccccc2)c1 + C (methane): reverse of the exchange of groups with methane, -5.0, -2.2
O=Cc1cccc(NCCc2ccccc2)c1 + [H][H] (hydrogen) -> OCc1cccc(NCCc2ccccc2)c1: reverse of the loss of hydrogen from the alcohol, -13.1, -4.6
OCc1cc(NCCc2ccccc2)ccc1Cl + Cl (hydrogen chloride) -> OCc1cccc(NCCc2ccccc2)c1 + ClCl (chlorine): reverse of the chlorination of the aromatic ring, 29.9, 29.1
O=[N+]([O-])c1ccc(NCCc2ccccc2)cc1CO + O (water) -> OCc1cccc(NCCc2ccccc2)c1 + O[N+](=O)[O-] (nitric acid): reverse of the nitration of the aromatic ring with nitric acid, 31.9, 29.8
OCc1ccc(Cl)c(NCCc2ccccc2)c1 + Cl (hydrogen chloride) -> OCc1cccc(NCCc2ccccc2)c1 + ClCl (chlorine): reverse of the chlorination of the aromatic ring, 30.2, 29.7
O=[N+]([O-])c1ccc(CO)cc1NCCc1ccccc1 + O (water) -> OCc1cccc(NCCc2ccccc2)c1 + O[N+](=O)[O-] (nitric acid): reverse of the nitration of the aromatic ring with nitric acid, 34.8, 32.5
OCc1cccc(NC(Cl)Cc2ccccc2)c1 + Cl (hydrogen chloride) -> OCc1cccc(NCCc2ccccc2)c1 + ClCl (chlorine): reverse of the chlorination of a saturated carbon, 33.9, 33.6
OCc1cccc(NCC(Cl)c2ccccc2)c1 + Cl (hydrogen chloride) -> OCc1cccc(NCCc2ccccc2)c1 + ClCl (chlorine): reverse of the chlorination of a saturated carbon, 30.1, 29.6
O=Cc1cccc(NCCl)c1 + [H][H] (hydrogen) -> OCc1cccc(NCCl)c1: reverse of the loss of hydrogen from the alcohol, -13.8, -5.6
O=[N+]([O-])c1ccc(NCCl)cc1CO + O (water) -> OCc1cccc(NCCl)c1 + O[N+](=O)[O-] (nitric acid): reverse of the nitration of the aromatic ring with nitric acid, 30.7, 28.3
CO (methanol) + Cc1cccc(NCCl)c1 -> OCc1cccc(NCCl)c1 + C (methane): reverse of the exchange of groups with methane, -4.7, -2.3
OCc1cccc(NC(Cl)Cl)c1 + Cl (hydrogen chloride) -> OCc1cccc(NCCl)c1 + ClCl (chlorine): reverse of the chlorination of a saturated carbon, 25.5, 24.9
OCNc1cccc(CO)c1 + Cl (hydrogen chloride) -> OCc1cccc(NCCl)c1 + O (water): reverse of the exchange of chlorine for hydroxyl, -4.2, -4.7
O=[N+]([O-])c1ccc(CO)cc1NCCl + O (water) -> OCc1cccc(NCCl)c1 + O[N+](=O)[O-] (nitric acid): reverse of the nitration of the aromatic ring with nitric acid, 31.6, 29.6
OC(Cl)c1cccc(NCCl)c1 + Cl (hydrogen chloride) -> OCc1cccc(NCCl)c1 + ClCl (chlorine): reverse of the chlorination of a saturated carbon, 32.9, 31.8
OCc1cc(NCCl)ccc1Cl + Cl (hydrogen chloride) -> OCc1cccc(NCCl)c1 + ClCl (chlorine): reverse of the chlorination of the aromatic ring, 29.5, 28.6
OCc1cc(NCS)ccc1Cl + Cl (hydrogen chloride) -> OCc1cccc(NCS)c1 + ClCl (chlorine): reverse of the chlorination of the aromatic ring, 29.6, 28.9
CO (methanol) + Cc1cccc(NCS)c1 -> OCc1cccc(NCS)c1 + C (methane): reverse of the exchange of groups with methane, -4.7, -2.2
OCc1cccc(NC(S)Cl)c1 + Cl (hydrogen chloride) -> OCc1cccc(NCS)c1 + ClCl (chlorine): reverse of the chlorination of a saturated carbon, 29.5, 28.9
OC(Cl)c1cccc(NCS)c1 + Cl (hydrogen chloride) -> OCc1cccc(NCS)c1 + ClCl (chlorine): reverse of the chlorination of a saturated carbon, 31.6, 31.1
O=[N+]([O-])c1ccc(NCS)cc1CO + O (water) -> OCc1cccc(NCS)c1 + O[N+](=O)[O-] (nitric acid): reverse of the nitration of the aromatic ring with nitric acid, 31.2, 28.9
OCc1cc(Cl)cc(NCS)c1 + Cl (hydrogen chloride) -> OCc1cccc(NCS)c1 + ClCl (chlorine): reverse of the chlorination of the aromatic ring, 29.6, 29.1
O=[N+]([O-])c1c(CO)cccc1NCS + O (water) -> OCc1cccc(NCS)c1 + O[N+](=O)[O-] (nitric acid): reverse of the nitration of the aromatic ring with nitric acid, 28.8, 26.3
O=Cc1cccc(NCS)c1 + [H][H] (hydrogen) -> OCc1cccc(NCS)c1: reverse of the loss of hydrogen from the alcohol, -13.3, -5.0
CO (methanol) + Cc1cccc(NCc2ccccc2)c1 -> OCc1cccc(NCc2ccccc2)c1 + C (methane): reverse of the exchange of groups with methane, -4.8, -2.3
O=Cc1cccc(NCc2ccccc2)c1 + [H][H] (hydrogen) -> OCc1cccc(NCc2ccccc2)c1: reverse of the loss of hydrogen from the alcohol, -13.3, -5.0
O=[N+]([O-])c1c(CO)cccc1NCc1ccccc1 + O (water) -> OCc1cccc(NCc2ccccc2)c1 + O[N+](=O)[O-] (nitric acid): reverse of the nitration of the aromatic ring with nitric acid, 30.9, 28.2
OCc1cccc(NCc2ccccc2Cl)c1 + Cl (hydrogen chloride) -> OCc1cccc(NCc2ccccc2)c1 + ClCl (chlorine): reverse of the chlorination of the aromatic ring, 30.1, 29.2
O=[N+]([O-])c1ccc(CNc2cccc(CO)c2)cc1 + O (water) -> OCc1cccc(NCc2ccccc2)c1 + O[N+](=O)[O-] (nitric acid): reverse of the nitration of the aromatic ring with nitric acid, 31.1, 29.4
CNc1cccc(CO)c1 + Cc1ccccc1 (toluene) -> OCc1cccc(NCc2ccccc2)c1 + C (methane): reverse of the exchange of groups with methane, -4.0, -0.4
OCc1cccc(NC(Cl)c2ccccc2)c1 + Cl (hydrogen chloride) -> OCc1cccc(NCc2ccccc2)c1 + ClCl (chlorine): reverse of the chlorination of a saturated carbon, 32.7, 32.3
OCc1cc(Cl)cc(NCc2ccccc2)c1 + Cl (hydrogen chloride) -> OCc1cccc(NCc2ccccc2)c1 + ClCl (chlorine): reverse of the chlorination of the aromatic ring, 30.2, 29.4